## Vibrations (calculated, gas phase, harmonic)

### COC(=O)[C@H](CC=O)Cc1ccc([N+](=O)[O-])cc1, C12H13NO5

Frequencies (harmonic, cm-1): 24, 31, 35, 46, 59, 78, 98, 134, 152, 155, 162, 194, 235, 244, 275, 341, 360, 366, 397, 418, 464, 518, 530, 630, 641, 649, 706, 712, 750, 765, 780, 838, 848, 854, 872, 883, 916, 954, 986, 998, 1023, 1035, 1056, 1074, 1115, 1130, 1134, 1185, 1193, 1199, 1209, 1226, 1236, 1271, 1311, 1329, 1341, 1356, 1382, 1386, 1411, 1422, 1446, 1448, 1481, 1497, 1500, 1508, 1535, 1586, 1650, 1655, 1779, 1793, 2946, 3035, 3045, 3068, 3076, 3087, 3100, 3152, 3182, 3184, 3185, 3234, 3234
Zero-point energy: 6.542 eV
Entropy at 298.15 K (vibrations below 60 cm^-1 counted as 60): 569.0 J/(mol K)
Rotational constants (GHz): 0.972, 0.169, 0.162

### COC(=O)[C@H](CC=O)Cc1cccs1, C10H12O3S

Frequencies (harmonic, cm-1): 22, 41, 52, 66, 94, 144, 150, 162, 171, 194, 256, 261, 324, 373, 434, 458, 504, 568, 594, 625, 666, 694, 710, 747, 761, 796, 849, 867, 880, 901, 916, 959, 973, 1041, 1061, 1084, 1096, 1123, 1186, 1186, 1208, 1216, 1230, 1241, 1286, 1312, 1329, 1372, 1397, 1415, 1420, 1455, 1478, 1484, 1494, 1496, 1507, 1578, 1775, 1790, 2935, 3038, 3047, 3065, 3077, 3079, 3126, 3149, 3180, 3202, 3223, 3254
Zero-point energy: 5.570 eV
Entropy at 298.15 K (vibrations below 60 cm^-1 counted as 60): 504.6 J/(mol K)
Rotational constants (GHz): 0.673, 0.598, 0.365

### COC(=O)[C@H](CS)CC=O, C6H10O3S

Frequencies (harmonic, cm-1): 41, 56, 75, 139, 145, 159, 182, 205, 223, 252, 305, 344, 450, 482, 585, 677, 703, 734, 784, 806, 898, 911, 972, 1010, 1044, 1088, 1144, 1186, 1200, 1216, 1237, 1241, 1302, 1315, 1354, 1412, 1421, 1456, 1474, 1483, 1497, 1509, 1774, 1794, 2705, 2941, 3033, 3042, 3066, 3082, 3095, 3149, 3154, 3182
Zero-point energy: 4.261 eV
Entropy at 298.15 K (vibrations below 60 cm^-1 counted as 60): 450.7 J/(mol K)
Rotational constants (GHz): 1.473, 0.784, 0.606

### COC(=O)C[C@H](CC=O)C(C)=O, C8H12O4

Frequencies (harmonic, cm-1): 30, 54, 64, 79, 117, 149, 151, 159, 170, 185, 213, 265, 279, 329, 381, 477, 576, 585, 598, 685, 706, 753, 839, 884, 920, 955, 970, 1013, 1044, 1059, 1104, 1135, 1186, 1187, 1207, 1219, 1244, 1265, 1315, 1360, 1387, 1405, 1408, 1419, 1443, 1467, 1473, 1481, 1486, 1497, 1509, 1772, 1775, 1793, 2948, 3039, 3041, 3046, 3068, 3082, 3091, 3101, 3114, 3150, 3164, 3183
Zero-point energy: 5.285 eV
Entropy at 298.15 K (vibrations below 60 cm^-1 counted as 60): 491.4 J/(mol K)
Rotational constants (GHz): 1.613, 0.501, 0.434

### COC(=O)C[C@H](CC=O)CC(=O)O, C8H12O5

Frequencies (harmonic, cm-1): 24, 40, 48, 54, 110, 130, 150, 162, 196, 207, 214, 261, 296, 350, 371, 459, 499, 527, 598, 653, 661, 707, 716, 752, 836, 881, 915, 932, 939, 996, 1034, 1071, 1106, 1161, 1168, 1186, 1201, 1215, 1231, 1241, 1281, 1302, 1323, 1385, 1392, 1416, 1425, 1431, 1457, 1474, 1476, 1481, 1497, 1509, 1777, 1789, 1804, 2926, 3021, 3047, 3065, 3067, 3074, 3081, 3114, 3115, 3149, 3182, 3770
Zero-point energy: 5.463 eV
Entropy at 298.15 K (vibrations below 60 cm^-1 counted as 60): 501.3 J/(mol K)
Rotational constants (GHz): 1.046, 0.479, 0.392

### COC(=O)C[C@H](CC=O)OC, C7H12O4

Frequencies (harmonic, cm-1): 28, 58, 84, 111, 126, 131, 155, 173, 185, 194, 264, 293, 324, 378, 439, 529, 608, 710, 719, 731, 859, 895, 947, 959, 1033, 1074, 1100, 1103, 1164, 1186, 1193, 1197, 1219, 1221, 1259, 1284, 1290, 1386, 1411, 1417, 1425, 1445, 1461, 1481, 1484, 1497, 1502, 1508, 1531, 1782, 1795, 2930, 3023, 3035, 3050, 3065, 3067, 3078, 3111, 3117, 3143, 3149, 3182
Zero-point energy: 5.164 eV
Entropy at 298.15 K (vibrations below 60 cm^-1 counted as 60): 470.8 J/(mol K)
Rotational constants (GHz): 2.540, 0.540, 0.491